Relaxed molecules, computed positions (Å). Atoms in the order of the SMILES, hydrogens last

**Nc1ccc(C[C@@H](F)[C@H]2CO2)cc1**

C7 [C@@H]: H20, F8, C9 clockwise seen from C6

atom	x (Å)	y (Å)	z (Å)
N1	0.13	-3.54	-2.24
C2	-0.07	-2.56	-1.27
C3	1.01	-1.97	-0.61
C4	0.81	-0.95	0.31
C5	-0.47	-0.48	0.60
C6	-0.68	0.66	1.56
C7	-0.67	2.00	0.85
F8	-0.94	2.99	1.79
C9	0.63	2.29	0.17
C10	1.36	3.54	0.37
O11	1.78	2.32	1.01
C12	-1.55	-1.07	-0.06
C13	-1.36	-2.09	-0.98
H14	-0.66	-4.15	-2.38
H15	0.98	-4.06	-2.13
H16	2.01	-2.32	-0.82
H17	1.66	-0.51	0.81
H18	-1.63	0.55	2.07
H19	0.11	0.68	2.31
H20	-1.47	2.05	0.11
H21	0.78	1.75	-0.76
H22	0.95	4.27	1.04
H23	2.03	3.89	-0.41
H24	-2.55	-0.73	0.15
H25	-2.21	-2.53	-1.49

**C#C/C=C/OCOc1ccccc1**

C3=C4 E: C2 and O5 on opposite sides

atom	x (Å)	y (Å)	z (Å)
C1	-4.40	2.08	-1.90
C2	-3.61	1.33	-1.39
C3	-2.67	0.42	-0.82
C4	-2.44	0.42	0.50
O5	-1.61	-0.40	1.19
C6	-1.03	-1.47	0.48
O7	-0.10	-1.08	-0.48
C8	1.12	-0.62	-0.03
C9	2.08	-0.43	-1.03
C10	3.34	0.03	-0.68
C11	3.65	0.31	0.64
C12	2.69	0.13	1.62
C13	1.41	-0.33	1.29
H14	-5.10	2.74	-2.35
H15	-2.12	-0.23	-1.49
H16	-2.95	1.10	1.16
H17	-1.81	-2.01	-0.07
H18	-0.57	-2.10	1.24
H19	1.82	-0.66	-2.05
H20	4.08	0.17	-1.46
H21	4.64	0.67	0.91
H22	2.91	0.35	2.65
H23	0.66	-0.43	2.06

**NCCC(=O)SCc1ccc(F)cc1**

atom	x (Å)	y (Å)	z (Å)
N1	-1.48	-3.98	-1.08
C2	-0.28	-3.37	-1.65
C3	-0.58	-1.95	-2.09
C4	-0.87	-1.03	-0.93
O5	-0.85	-1.39	0.23
S6	-1.23	0.63	-1.42
C7	-1.43	1.40	0.21
C8	-0.13	1.87	0.81
C9	0.41	3.10	0.45
C10	1.62	3.54	0.98
C11	2.27	2.71	1.88
F12	3.44	3.13	2.40
C13	1.77	1.48	2.26
C14	0.56	1.06	1.72
H15	-1.65	-3.58	-0.17
H16	-1.34	-4.97	-0.96
H17	0.00	-3.95	-2.53
H18	0.57	-3.36	-0.97
H19	0.27	-1.52	-2.64
H20	-1.44	-1.93	-2.76
H21	-2.10	2.24	0.04
H22	-1.92	0.67	0.84
H23	-0.12	3.73	-0.26
H24	2.04	4.49	0.71
H25	2.31	0.88	2.96
H26	0.15	0.10	1.99

**[SiH3]C/C=C\S**

C3=C4 Z: C2 and S5 on the same side

atom	x (Å)	y (Å)	z (Å)
Si1	0.28	1.89	0.39
C2	0.98	0.27	-0.24
C3	0.36	-0.89	0.48
C4	-0.69	-1.59	0.04
S5	-1.51	-1.21	-1.48
H6	-1.18	1.92	0.17
H7	0.54	2.01	1.84
H8	0.91	3.03	-0.30
H9	0.80	0.20	-1.31
H10	2.06	0.27	-0.09
H11	0.77	-1.17	1.44
H12	-1.11	-2.40	0.61
H13	-2.22	-2.34	-1.55

**OO[C@@H]1CCC[C@H]1C1CC1**

atom	x (Å)	y (Å)	z (Å)
O1	-0.17	3.16	1.08
O2	0.25	2.09	0.18
C3	-0.20	0.86	0.75
C4	0.53	0.53	2.05
C5	1.72	-0.32	1.60
C6	1.10	-1.19	0.51
C7	0.21	-0.21	-0.27
C8	-0.95	-0.86	-0.98
C9	-1.58	-0.16	-2.15
C10	-0.75	-1.40	-2.37
H11	-0.86	3.56	0.54
H12	-1.29	0.92	0.88
H13	-0.13	-0.07	2.68
H14	0.79	1.43	2.60
H15	2.17	-0.89	2.41
H16	2.49	0.33	1.18
H17	0.48	-1.96	0.96
H18	1.83	-1.68	-0.13
H19	0.82	0.30	-1.02
H20	-1.62	-1.42	-0.34
H21	-2.65	-0.23	-2.28
H22	-1.15	0.79	-2.44
H23	0.22	-1.28	-2.81
H24	-1.27	-2.31	-2.64

**C=C/C=C(/c1ccc(F)cc1)C1CC1**

C3=C4 E: C2 and C5 on opposite sides

atom	x (Å)	y (Å)	z (Å)
C1	0.71	-3.93	-1.08
C2	0.91	-2.60	-1.06
C3	0.15	-1.70	-0.22
C4	0.33	-0.37	-0.12
C5	-0.50	0.44	0.79
C6	-1.84	0.11	1.05
C7	-2.61	0.85	1.93
C8	-2.04	1.95	2.55
F9	-2.78	2.68	3.40
C10	-0.73	2.32	2.31
C11	0.03	1.57	1.43
C12	1.42	0.32	-0.88
C13	1.37	0.37	-2.39
C14	1.14	1.62	-1.59
H15	-0.04	-4.39	-0.46
H16	1.30	-4.58	-1.72
H17	1.68	-2.17	-1.69
H18	-0.61	-2.17	0.40
H19	-2.28	-0.73	0.54
H20	-3.64	0.61	2.12
H21	-0.32	3.18	2.82
H22	1.05	1.85	1.23
H23	2.41	0.22	-0.45
H24	2.31	0.27	-2.92
H25	0.52	-0.08	-2.86
H26	1.91	2.37	-1.58
H27	0.13	2.00	-1.53